A relaxed molecule: calculated positions (Å); atoms in the order of the SMILES, hydrogens last

# O=C1OC[C@@H](C(F)(F)F)[C@H]1c1ccccc1

Angles: O1–C2–O3 122°, O1–C2–C10 128°, O3–C2–C10 110°, C2–O3–C4 111°, O3–C4–C5 105°, C4–C5–C6 113°, C4–C5–C10 102°, C6–C5–C10 118°, C5–C6–F7 110°, C5–C6–F8 111°, C5–C6–F9 114°, F7–C6–F8 107°, F7–C6–F9 107°, F8–C6–F9 108°, C2–C10–C5 101°, C2–C10–C11 110°, C5–C10–C11 116°, C10–C11–C12 122°, C10–C11–C16 119°, C12–C11–C16 119°, C11–C12–C13 120°, C12–C13–C14 120°, C13–C14–C15 120°, C14–C15–C16 120°, C11–C16–C15 121°

25
O=C1OC[C@@H](C(F)(F)F)[C@H]1c1ccccc1
O -2.773 -1.616 -0.776
C -1.948 -1.352 0.044
O -1.439 -2.285 0.893
C -0.477 -1.697 1.778
C -0.789 -0.204 1.746
C 0.351 0.658 2.224
F 0.579 0.428 3.526
F 0.061 1.958 2.094
F 1.497 0.432 1.583
C -1.290 -0.001 0.308
C -0.233 0.285 -0.738
C 0.505 -0.735 -1.335
C 1.489 -0.436 -2.270
C 1.739 0.884 -2.624
C 0.995 1.906 -2.045
C 0.014 1.606 -1.108
H 0.526 -1.908 1.408
H -0.609 -2.144 2.758
H -1.615 0.001 2.428
H -2.055 0.771 0.259
H 0.308 -1.770 -1.087
H 2.051 -1.237 -2.728
H 2.502 1.114 -3.354
H 1.175 2.934 -2.323
H -0.562 2.404 -0.657